Conformers, computed (isolated molecules, atoms numbered as in the SMILES, hydrogens last, machine-learned potential, ±0.004 eV):

**O=C(/C=C/c1ccccc1)OCC(F)(F)F**

conformer: shape | energy above the lowest (eV)
1: O1-C2-C3-C4 0°; C3-C4-C5-C6 -1°; O1-C2-O11-C12 0°; C2-O11-C12-C13 -179°; O11-C12-C13-F14 -179° | 0.000
2: O1-C2-C3-C4 1°; C3-C4-C5-C6 2°; O1-C2-O11-C12 -3°; C2-O11-C12-C13 -106°; O11-C12-C13-F14 -61° | 0.011
3: O1-C2-C3-C4 -178°; C3-C4-C5-C6 1°; O1-C2-O11-C12 1°; C2-O11-C12-C13 180°; O11-C12-C13-F14 -179° | 0.019
4: O1-C2-C3-C4 -176°; C3-C4-C5-C6 7°; O1-C2-O11-C12 4°; C2-O11-C12-C13 111°; O11-C12-C13-F14 -61° | 0.036

**C[C@@H](Cl)O[C@@H]1[C@H]2[C@@H](C)CCC[C@]2(CN)CC[C@@H]1B(O)O**

1: C1-C2-O4-C5 169°; C2-O4-C5-C6 -131°; C11-C12-C13-N14 -69°; C12-C13-N14-H39 -78°; C16-C17-B18-O19 27°; O4 on C5 equatorial; C7 on C6 equatorial; C11 on C12 equatorial; C13 on C12 axial; B18 on C17 axial; C5 on C6 equatorial; C8 on C7 axial; C13 on C12 axial; C15 on C12 equatorial; hydrogen bond O20-H···O4 1.89 Å | 0.000
2: C1-C2-O4-C5 173°; C2-O4-C5-C6 -130°; C11-C12-C13-N14 -63°; C12-C13-N14-H39 -70°; C16-C17-B18-O19 -33° | 0.213
3: C1-C2-O4-C5 173°; C2-O4-C5-C6 -131°; C11-C12-C13-N14 -65°; C12-C13-N14-H39 -169°; C16-C17-B18-O19 -34° | 0.237
4: C1-C2-O4-C5 173°; C2-O4-C5-C6 -66°; C11-C12-C13-N14 -72°; C12-C13-N14-H39 -171°; C16-C17-B18-O19 -8° | 0.467